## Geometry (calculated, gas phase, Å, at the energy minimum)

21
C6H11NO3
H -1.261 1.183 -1.953
C 0.761 0.548 0.301
H -2.016 -1.340 1.218
H -1.359 -0.387 -2.727
O 0.771 1.601 -0.618
C -1.365 -0.467 -0.593
C -1.727 0.201 -1.885
N 2.398 -0.352 1.866
H 0.635 -0.939 -1.229
H 3.341 -0.506 2.173
H 0.215 -1.526 0.387
O 0.115 0.923 1.483
C 2.217 0.222 0.661
C -2.289 -0.831 0.304
O 3.101 0.443 -0.147
C 0.096 -0.699 -0.313
H 1.662 -0.266 2.543
H 1.685 1.664 -0.931
H -3.341 -0.651 0.127
H -0.834 0.877 1.316
H -2.806 0.305 -1.981

Structure: C=C(C)CC(O)(O)C(N)=O

20
C6H11FO2
H -3.043 -0.567 0.873
H 0.471 -1.596 0.226
H 2.928 0.415 -0.473
H -0.217 1.261 2.384
C -2.107 -0.925 0.449
H -2.135 -0.812 -0.633
H 0.195 0.389 -2.566
H 2.366 -1.098 -1.258
C 0.428 -0.539 0.489
H -2.016 -1.992 0.659
O -0.094 -0.082 -1.778
H -0.107 1.835 -0.086
H -2.052 1.032 2.334
F 2.449 0.534 -2.423
O 0.745 1.655 -0.499
H 1.187 -0.338 1.246
C 2.221 -0.022 -1.174
C 0.795 0.279 -0.751
C -1.076 0.758 1.959
C -0.936 -0.187 1.024

Structure: C=C(C)CC(O)(O)CF

29
C8H18O2Si
O -1.687 0.130 0.426
H 2.276 -0.675 -1.705
H 0.289 1.635 -0.664
H 0.893 0.884 3.065
H -1.865 -0.212 -2.530
C 1.010 1.899 2.689
H 0.696 2.608 3.451
O 0.123 -0.837 1.523
H -2.029 -2.662 -0.582
H -1.269 3.151 0.381
H 1.912 -2.325 -2.202
C 0.223 2.079 1.425
C -0.807 -0.422 -2.688
C 1.743 -1.583 -1.420
Si -0.082 -1.266 -1.192
H -0.477 -1.579 1.641
H -0.970 -3.516 -1.706
H -1.799 0.850 1.063
H -0.303 0.523 -2.897
C -0.729 3.011 1.309
C -0.986 -2.860 -0.834
H -0.529 -3.406 -0.008
H -0.970 3.672 2.131
H -0.711 -1.050 -3.575
H 1.576 0.870 0.277
H 2.185 -1.959 -0.496
C 0.520 1.142 0.282
H 2.073 2.048 2.492
C -0.308 -0.149 0.343

Structure: C=C(C)CC(O)(O)[Si](C)(C)C

14
C4H8O2
H 1.591 0.141 1.014
C 1.640 0.931 -0.936
H 0.439 -2.114 -0.328
H 1.121 1.063 -1.873
H -1.378 1.261 0.897
H -2.164 -0.327 1.051
C 1.074 0.273 0.071
H -0.781 0.072 2.073
C -1.212 0.203 1.083
H 2.631 1.350 -0.835
C -0.288 -0.362 0.024
O -0.184 -1.746 0.306
O -0.811 -0.168 -1.268
H -1.679 -0.577 -1.280

Structure: C=CC(C)(O)O